Calculated conformers (gas phase, atoms numbered as in the SMILES, hydrogens last, ±0.004 eV)

**COP(=O)(OC)OCC(N)=O**

conformer: shape | energy above the lowest (eV)
1: C1-O2-P3-O4 -46°; O2-P3-O5-C6 84°; O2-P3-O7-C8 -178°; P3-O7-C8-C9 95°; O7-C8-C9-N10 -39°; hydrogen bond N10-H···O4 1.93 Å | 0.000
2: C1-O2-P3-O4 48°; O2-P3-O5-C6 174°; O2-P3-O7-C8 -100°; P3-O7-C8-C9 104°; O7-C8-C9-N10 -11° | 0.043
3: C1-O2-P3-O4 -52°; O2-P3-O5-C6 -166°; O2-P3-O7-C8 -52°; P3-O7-C8-C9 -170°; O7-C8-C9-N10 0° | 0.070
4: C1-O2-P3-O4 39°; O2-P3-O5-C6 -85°; O2-P3-O7-C8 170°; P3-O7-C8-C9 175°; O7-C8-C9-N10 -5° | 0.071
5: C1-O2-P3-O4 41°; O2-P3-O5-C6 -168°; O2-P3-O7-C8 -52°; P3-O7-C8-C9 -180°; O7-C8-C9-N10 0° | 0.110

**CC(=O)C/C=N\Cc1ccc(F)cc1**

1: C1-C2-C4-C5 147°; C2-C4-C5-N6 -105°; C5-N6-C7-C8 68°; N6-C7-C8-C9 -156° | 0.000
2: C1-C2-C4-C5 105°; C2-C4-C5-N6 -124°; C5-N6-C7-C8 78°; N6-C7-C8-C9 -139° | 0.002

**CC(=O)Oc1cccc(S(=O)(=O)NCC=O)c1**

1: C1-C2-O4-C5 179°; C2-O4-C5-C6 123°; C8-C9-S10-O11 26°; C9-S10-N13-C14 -59°; S10-N13-C14-C15 99° | 0.000
2: C1-C2-O4-C5 -179°; C2-O4-C5-C6 -124°; C8-C9-S10-O11 -159°; C9-S10-N13-C14 64°; S10-N13-C14-C15 -154° | 0.039
3: C1-C2-O4-C5 -179°; C2-O4-C5-C6 -116°; C8-C9-S10-O11 29°; C9-S10-N13-C14 -54°; S10-N13-C14-C15 133° | 0.068
4: C1-C2-O4-C5 179°; C2-O4-C5-C6 61°; C8-C9-S10-O11 136°; C9-S10-N13-C14 55°; S10-N13-C14-C15 -118° | 0.106
5: C1-C2-O4-C5 -179°; C2-O4-C5-C6 -56°; C8-C9-S10-O11 152°; C9-S10-N13-C14 60°; S10-N13-C14-C15 -101° | 0.113

**CO[C@@]1(NC(=O)[C@@H]2C[C@H](SC)CCS2)CC[C@@H](S)C[C@H](CN)C1**

1: C1-O2-C3-N4 -69°; O2-C3-N4-C5 -180°; C3-N4-C5-O6 -8°; N4-C5-C7-C8 111°; C8-C9-S10-C11 72° | 0.000
2: C1-O2-C3-N4 52°; O2-C3-N4-C5 -89°; C3-N4-C5-O6 -3°; N4-C5-C7-C8 85°; C8-C9-S10-C11 67°; C5 on C7 equatorial; S10 on C9 equatorial | 0.027
3: C1-O2-C3-N4 -67°; O2-C3-N4-C5 135°; C3-N4-C5-O6 2°; N4-C5-C7-C8 86°; C8-C9-S10-C11 70°; C5 on C7 equatorial; S10 on C9 equatorial | 0.043
4: C1-O2-C3-N4 -69°; O2-C3-N4-C5 180°; C3-N4-C5-O6 -10°; N4-C5-C7-C8 120°; C8-C9-S10-C11 -55° | 0.081
5: C1-O2-C3-N4 69°; O2-C3-N4-C5 -167°; C3-N4-C5-O6 5°; N4-C5-C7-C8 92°; C8-C9-S10-C11 168°; C5 on C7 equatorial; S10 on C9 equatorial | 0.083

**CO[C@@]1(NC(=O)[C@@H]2C[C@H](SC)CCS2)CC[C@H](S)C[C@@H](CN)C1**

1: C1-O2-C3-N4 55°; O2-C3-N4-C5 -174°; C3-N4-C5-O6 10°; N4-C5-C7-C8 141°; C8-C9-S10-C11 176°; C5 on C7 axial; S10 on C9 axial | 0.000
2: C1-O2-C3-N4 -66°; O2-C3-N4-C5 173°; C3-N4-C5-O6 -8°; N4-C5-C7-C8 165°; C8-C9-S10-C11 -61°; C5 on C7 equatorial; S10 on C9 equatorial | 0.055
3: C1-O2-C3-N4 -69°; O2-C3-N4-C5 179°; C3-N4-C5-O6 -7°; N4-C5-C7-C8 91°; C8-C9-S10-C11 57° | 0.079
4: C1-O2-C3-N4 -60°; O2-C3-N4-C5 -73°; C3-N4-C5-O6 5°; N4-C5-C7-C8 -176°; C8-C9-S10-C11 54° | 0.093
5: C1-O2-C3-N4 68°; O2-C3-N4-C5 175°; C3-N4-C5-O6 13°; N4-C5-C7-C8 -178°; C8-C9-S10-C11 169°; C5 on C7 equatorial; S10 on C9 equatorial | 0.135

**COC(=O)/C=C\C(=O)Cc1ccccc1**

1: C1-O2-C3-O4 -1°; O2-C3-C5-C6 -179°; C5-C6-C7-O8 105°; C6-C7-C9-C10 -65°; C7-C9-C10-C11 -71° | 0.000
2: C1-O2-C3-O4 -1°; O2-C3-C5-C6 -177°; C5-C6-C7-O8 104°; C6-C7-C9-C10 -68°; C7-C9-C10-C11 -74° | 0.001
3: C1-O2-C3-O4 0°; O2-C3-C5-C6 179°; C5-C6-C7-O8 -108°; C6-C7-C9-C10 21°; C7-C9-C10-C11 74° | 0.014
4: C1-O2-C3-O4 -1°; O2-C3-C5-C6 -180°; C5-C6-C7-O8 103°; C6-C7-C9-C10 172°; C7-C9-C10-C11 111° | 0.021